**Bond lengths and angles (computed, isolated molecules, atoms numbered as in the SMILES, hydrogens last)**

**CC/C=C(\c1ccc(N)cc1)C1CC1**

bond	length (Å)
C1-C2	1.527
C2-C3	1.499
C3=C4	1.342
C4-C5	1.483
C5:C6	1.398
C6:C7	1.387
C7:C8	1.396
C8-N9	1.398
C8:C10	1.395
C10:C11	1.388
C4-C12	1.490
C12-C13	1.512
C13-C14	1.502
C11:C5	1.397
C14-C12	1.499

angle	value (degrees)
C1-C2-C3	111.0
C2-C3-C4	127.5
C3-C4-C5	123.1
C3-C4-C12	122.1
C5-C4-C12	114.8
C4-C5-C6	121.1
C4-C5-C11	121.4
C6-C5-C11	117.5
C5-C6-C7	121.4
C6-C7-C8	120.6
C7-C8-N9	120.7
C7-C8-C10	118.5
N9-C8-C10	120.8
C8-C10-C11	120.5

**FC(F)c1ccc[nH]1**

bond	length (Å)
F1-C2	1.366
C2-F3	1.366
C2-C4	1.474
C4:C5	1.374
C5:C6	1.419
C6:C7	1.374
C7:N8	1.365
N8:C4	1.368

angle	value (degrees)
F1-C2-F3	105.3
F1-C2-C4	111.3
F3-C2-C4	111.2
C2-C4-C5	129.9
C2-C4-N8	122.0
C5-C4-N8	108.1
C4-C5-C6	107.2
C5-C6-C7	107.2
C6-C7-N8	108.1
C7-N8-C4	109.4

**C=CC[C@H](O)[C@H](O)CC#N**

bond	length (Å)
C1=C2	1.332
C2-C3	1.496
C3-C4	1.520
C4-O5	1.414
C4-C6	1.524
C6-O7	1.418
C6-C8	1.531
C8-C9	1.460
C9#N10	1.157

angle	value (degrees)
C1-C2-C3	124.3
C2-C3-C4	112.9
C3-C4-O5	107.2
C3-C4-C6	114.0
O5-C4-C6	110.2
C4-C6-O7	104.7
C4-C6-C8	111.9
O7-C6-C8	111.1
C6-C8-C9	109.8
C8-C9-N10	175.5

**C=CC[C@H](O)[C@@H](O)CC#N**

bond	length (Å)
C1=C2	1.334
C2-C3	1.497
C3-C4	1.526
C4-O5	1.423
C4-C6	1.523
C6-O7	1.409
C6-C8	1.535
C8-C9	1.461
C9#N10	1.156

angle	value (degrees)
C1-C2-C3	123.9
C2-C3-C4	110.6
C3-C4-O5	111.1
C3-C4-C6	112.1
O5-C4-C6	105.1
C4-C6-O7	110.7
C4-C6-C8	111.7
O7-C6-C8	109.3
C6-C8-C9	111.7
C8-C9-N10	177.3